Interaction energies, calculated (isolated molecules, molecules kept rigid in the shapes that they have in contact, zero with the same shapes far apart, from a machine-learned potential, ±0.4 kJ/mol):

N#CCC1C=C1 and c1cc[nH]c1 (pyrrole), N···N

| distance (Å) | energy (kJ/mol) |
| --- | --- |
| 2.73 | -18 |
| 2.93 | -28 |
| 3.13 | -30 |
| 3.33 | -29 |
| 3.53 | -26 |
| 3.83 | -21 |
| 4.13 | -17 |
| 4.63 | -11 |
| 5.13 | -7 |
| 6.13 | -3 |
| 7.13 | -2 |
| 9.13 | -1 |

Cl[C@@H]1C=N1 and S (hydrogen sulfide), Cl···S

| distance (Å) | energy (kJ/mol) |
| --- | --- |
| 3.64 | -7 |
| 3.84 | -12 |
| 4.04 | -13 |
| 4.24 | -13 |
| 4.44 | -11 |
| 4.74 | -9 |
| 5.04 | -7 |
| 5.54 | -4 |
| 6.04 | -3 |
| 7.04 | -1 |
| 8.04 | -1 |
| 10.04 | 0 |

C#C[SiH2]CO and CSC (dimethyl sulfide), Si···S

| distance (Å) | energy (kJ/mol) |
| --- | --- |
| 3.07 | -9 |
| 3.27 | -17 |
| 3.47 | -18 |
| 3.67 | -17 |
| 3.87 | -15 |
| 4.17 | -11 |
| 4.47 | -8 |
| 4.97 | -5 |
| 5.47 | -2 |
| 6.47 | -1 |
| 7.47 | 0 |
| 9.47 | 0 |

c1ccncc1 (pyridine) and BrBr (bromine), N···Br

| distance (Å) | energy (kJ/mol) |
| --- | --- |
| 2.06 | -12 |
| 2.26 | -37 |
| 2.46 | -42 |
| 2.66 | -39 |
| 2.86 | -33 |
| 3.16 | -24 |
| 3.46 | -17 |
| 3.96 | -9 |
| 4.46 | -5 |
| 5.46 | -2 |
| 6.46 | -1 |
| 8.46 | 0 |

NCC([SiH3])=C=O and F (hydrogen fluoride), N···H

| distance (Å) | energy (kJ/mol) |
| --- | --- |
| 1.24 | -9 |
| 1.44 | -51 |
| 1.64 | -60 |
| 1.84 | -55 |
| 2.04 | -47 |
| 2.34 | -34 |
| 2.64 | -24 |
| 3.14 | -14 |
| 3.64 | -8 |
| 4.64 | -3 |
| 5.64 | -2 |
| 7.64 | 0 |

CC(=O)OCO and FC(F)F (fluoroform), O···C

| distance (Å) | energy (kJ/mol) |
| --- | --- |
| 2.67 | -5 |
| 2.87 | -18 |
| 3.07 | -20 |
| 3.27 | -19 |
| 3.47 | -16 |
| 3.77 | -12 |
| 4.07 | -9 |
| 4.57 | -5 |
| 5.07 | -3 |
| 6.07 | -1 |
| 7.07 | -1 |
| 9.07 | 0 |